## Reaction energies (computed, gas phase, 298.15 K, from a machine-learned potential, ±0.7 kcal/mol)

reaction	type	reaction enthalpy (kcal/mol)	Gibbs energy of reaction (kcal/mol)
C#Cc1ccnc(S(C)(=O)=O)n1 + [H][H] (hydrogen) → C=Cc1ccnc(S(C)(=O)=O)n1	hydrogenation of the C#C bond to C=C	-46.1	-37.1
C#Cc1ccnc(S(C)(=O)=O)n1 + ClCl (chlorine) → C#Cc1cc(Cl)nc(S(C)(=O)=O)n1 + Cl (hydrogen chloride)	chlorination of the aromatic ring	-29.4	-28.9
C#Cc1ccnc(S(C)(=O)=O)n1 + O[N+](=O)[O-] (nitric acid) → C#Cc1nc(S(C)(=O)=O)ncc1[N+](=O)[O-] + O (water)	nitration of the aromatic ring with nitric acid	-20.1	-18.8
C#Cc1ccnc(S(C)(=O)=O)n1 + ClCl (chlorine) → C#Cc1nc(S(C)(=O)=O)ncc1Cl + Cl (hydrogen chloride)	chlorination of the aromatic ring	-26.2	-25.7
C#Cc1ccnc(S)n1 + O[N+](=O)[O-] (nitric acid) → C#Cc1cc([N+](=O)[O-])nc(S)n1 + O (water)	nitration of the aromatic ring with nitric acid	-25.7	-24.3
C#Cc1ccnc(S)n1 + [H][H] (hydrogen) → C=Cc1ccnc(S)n1	hydrogenation of the C#C bond to C=C	-45.3	-36.4
C#Cc1ccnc(S)n1 + ClCl (chlorine) → C#Cc1cc(Cl)nc(S)n1 + Cl (hydrogen chloride)	chlorination of the aromatic ring	-30.2	-29.7
C#Cc1ccnc([N+](=O)[O-])n1 + O[N+](=O)[O-] (nitric acid) → C#Cc1cc([N+](=O)[O-])nc([N+](=O)[O-])n1 + O (water)	nitration of the aromatic ring with nitric acid	-22.9	-21.6
C#Cc1ccnc([N+](=O)[O-])n1 + 3 [H][H] (hydrogen) → C#Cc1ccnc(N)n1 + 2 O (water)	reduction of the nitro group with hydrogen	-127.6	-124.3
C#Cc1ccnc([N+](=O)[O-])n1 + ClCl (chlorine) → C#Cc1cc(Cl)nc([N+](=O)[O-])n1 + Cl (hydrogen chloride)	chlorination of the aromatic ring	-29.0	-28.5
C#Cc1nccc(C#N)n1 + O (water) → C#Cc1nccc(C(N)=O)n1	addition of water to the C≡N bond	-26.4	-15.0
C#Cc1nccc(C#N)n1 + ClCl (chlorine) → C#Cc1ncc(Cl)c(C#N)n1 + Cl (hydrogen chloride)	chlorination of the aromatic ring	-25.7	-25.2
C#Cc1nccc(C#N)n1 + C (methane) → C#C (acetylene) + Cc1nccc(C#N)n1	exchange of groups with methane	0.7	0.1